Computed conformers (gas phase, atoms numbered as in the SMILES, hydrogens last, machine-learned potential, ±0.4 kJ/mol)

**C[Si](C)(C)[C@]1(S)[C@@H](C#N)C[C@]1(N)F**

conformer: shape, ΔE (kJ/mol)
- 1: C1-Si2-C5-S6 -62°; Si2-C5-S6-H23 17°; C10-C11-N12-H27 162°, 0.0
- 2: C1-Si2-C5-S6 -179°; Si2-C5-S6-H23 -163°; C10-C11-N12-H27 28°, 2.0
- 3: C1-Si2-C5-S6 160°; Si2-C5-S6-H23 160°; C10-C11-N12-H27 169°, 7.7
- 4: C1-Si2-C5-S6 -72°; Si2-C5-S6-H23 -72°; C10-C11-N12-H27 45°, 10.3
- 5: C1-Si2-C5-S6 -72°; Si2-C5-S6-H23 59°; C10-C11-N12-H27 57°, 16.7

**C[Si](C)(C)[C@]1(S)[C@@H](C#N)C[C@@]1(N)F**

- 1: C1-Si2-C5-S6 178°; Si2-C5-S6-H23 180°; C10-C11-N12-H27 67°, 0.0
- 2: C1-Si2-C5-S6 165°; Si2-C5-S6-H23 -66°; C10-C11-N12-H27 -175°, 6.1
- 3: C1-Si2-C5-S6 -57°; Si2-C5-S6-H23 -28°; C10-C11-N12-H27 -176°, 10.6
- 4: C1-Si2-C5-S6 -70°; Si2-C5-S6-H23 85°; C10-C11-N12-H27 67°, 11.8

**C[Si](C)(C)[C@]1(S)CCCC[C@H]2C[C@H](CO)CC[C@@H]21**

- 1: C1-Si2-C5-S6 -62°; Si2-C5-S6-H28 -63°; C12-C13-C14-O15 59°; C13-C14-O15-H43 -179°; C10 on C11 equatorial; C14 on C13 axial; C5 on C18 equatorial, 0.0
- 2: C1-Si2-C5-S6 76°; Si2-C5-S6-H28 60°; C12-C13-C14-O15 66°; C13-C14-O15-H43 -180°, 3.2
- 3: C1-Si2-C5-S6 -163°; Si2-C5-S6-H28 61°; C12-C13-C14-O15 -60°; C13-C14-O15-H43 68°, 4.3
- 4: C1-Si2-C5-S6 -164°; Si2-C5-S6-H28 61°; C12-C13-C14-O15 -58°; C13-C14-O15-H43 -177°, 4.6
- 5: C1-Si2-C5-S6 167°; Si2-C5-S6-H28 164°; C12-C13-C14-O15 59°; C13-C14-O15-H43 179°; C10 on C11 equatorial; C14 on C13 axial; C5 on C18 equatorial, 5.9

**C[Si](C)(C)[C@]1(S)O[C@H]1O**

- 1: C1-Si2-C5-S6 65°; Si2-C5-S6-H19 -69°; O7-C8-O9-H21 46°, 0.0
- 2: C1-Si2-C5-S6 -59°; Si2-C5-S6-H19 159°; O7-C8-O9-H21 -84°, 9.2

**C[Si](C)(C)[C@]1(S)O[C@@H]1O**

- 1: C1-Si2-C5-S6 41°; Si2-C5-S6-H19 -51°; O7-C8-O9-H21 89°, 0.0
- 2: C1-Si2-C5-S6 -86°; Si2-C5-S6-H19 163°; O7-C8-O9-H21 84°, 3.7
- 3: C1-Si2-C5-S6 -73°; Si2-C5-S6-H19 36°; O7-C8-O9-H21 88°, 10.2

**C[Si](C)(C)[C@]1(SCO)CC[C@H](N)[C@]1(F)/C=N/O**

- 1: C1-Si2-C5-S6 -64°; Si2-C5-S6-C7 81°; C5-S6-C7-O8 92°; S6-C7-O8-H29 -76°; C10-C11-N12-H35 -43°, 0.0
- 2: C1-Si2-C5-S6 -89°; Si2-C5-S6-C7 57°; C5-S6-C7-O8 87°; S6-C7-O8-H29 -60°; C10-C11-N12-H35 177°, 4.7
- 3: C1-Si2-C5-S6 -84°; Si2-C5-S6-C7 -155°; C5-S6-C7-O8 80°; S6-C7-O8-H29 50°; C10-C11-N12-H35 172°; hydrogen bond N12-H···N16 2.27 Å, 4.9
- 4: C1-Si2-C5-S6 -72°; Si2-C5-S6-C7 99°; C5-S6-C7-O8 -65°; S6-C7-O8-H29 79°; C10-C11-N12-H35 -65°, 4.9
- 5: C1-Si2-C5-S6 70°; Si2-C5-S6-C7 -175°; C5-S6-C7-O8 -100°; S6-C7-O8-H29 60°; C10-C11-N12-H35 161°, 7.3